**Geometry and vibrations (calculated, gas phase, Å, at the energy minimum)**

COC(=O)COC(=O)/C=C/C(N)=O, C7H9NO5

22
COC(=O)COC(=O)/C=C/C(N)=O
H -1.77 -0.65 2.64
H 5.22 -1.01 -2.69
C -3.99 2.14 0.87
C -1.58 -0.52 1.58
O -3.41 0.88 1.24
O -0.18 -0.63 1.41
H -3.63 2.92 1.53
H -3.72 2.39 -0.16
C 0.21 -0.75 0.12
C -2.07 0.84 1.15
N 4.23 -1.02 -2.54
O 4.49 -0.97 -0.30
O -1.38 1.76 0.81
H -2.10 -1.29 1.02
C 3.76 -0.96 -1.27
H 2.28 -0.76 0.94
H 1.66 -0.94 -2.06
H 3.62 -0.93 -3.33
O -0.55 -0.82 -0.80
C 2.27 -0.90 -1.16
C 1.69 -0.80 0.03
H -5.06 2.01 0.97

Harmonic vibrations (cm^-1): 28, 31, 44, 93, 103, 134, 145, 156, 163, 182, 240, 256, 293, 333, 360, 455, 545, 557, 578, 611, 665, 710, 754, 783, 899, 905, 916, 957, 1002, 1022, 1059, 1095, 1106, 1187, 1191, 1220, 1252, 1278, 1305, 1339, 1392, 1419, 1470, 1482, 1498, 1509, 1630, 1711, 1765, 1787, 1827, 3069, 3094, 3153, 3155, 3179, 3186, 3218, 3613, 3754
Zero-point energy: 435.8 kJ/mol
Entropy at 298.15 K (vibrations below 60 cm^-1 counted as 60): 499.1 J/(mol K)
Rotational constants (GHz): 2.486, 0.276, 0.269

COC(=O)COC(=O)/C=C/CCO, C8H12O5

25
COC(=O)COC(=O)/C=C/CCO
O 1.94 2.86 -3.06
O -3.06 -2.09 2.07
O -0.92 -1.45 2.40
H 3.92 2.48 -3.01
C -2.41 -0.09 1.06
C 2.99 1.94 -2.81
H 0.78 1.97 0.23
H 1.11 2.43 -2.83
H -2.01 -3.84 2.42
H -3.72 -3.80 2.91
C 2.98 1.44 -1.37
H 2.94 1.09 -3.50
C 1.76 0.63 -1.10
C -2.01 -1.28 1.92
H -2.89 -0.45 0.16
H 3.04 2.29 -0.70
C 0.75 1.03 -0.31
O -0.64 -0.88 -0.68
H 1.66 -0.32 -1.60
H -3.10 0.53 1.62
C -2.79 -3.25 2.88
O -1.29 0.72 0.76
H -2.49 -2.95 3.88
C -0.43 0.17 -0.13
H 3.87 0.82 -1.21

Harmonic vibrations (cm^-1): 22, 30, 41, 66, 106, 120, 143, 148, 164, 205, 241, 288, 315, 330, 356, 378, 406, 476, 544, 579, 699, 726, 748, 851, 883, 912, 917, 945, 1004, 1021, 1030, 1058, 1093, 1107, 1137, 1186, 1188, 1215, 1220, 1240, 1267, 1303, 1315, 1345, 1375, 1385, 1419, 1428, 1470, 1481, 1482, 1498, 1509, 1520, 1710, 1788, 1826, 3013, 3042, 3069, 3093, 3101, 3114, 3152, 3153, 3153, 3185, 3198, 3817
Zero-point energy: 528.5 kJ/mol
Entropy at 298.15 K (vibrations below 60 cm^-1 counted as 60): 505.9 J/(mol K)
Rotational constants (GHz): 2.650, 0.264, 0.256

COC(=O)COC(=O)/C=C\Cc1ccccc1, C13H14O4

31
COC(=O)COC(=O)/C=C\Cc1ccccc1
H 2.52 1.61 -1.93
H 1.92 2.84 0.00
H -4.06 -0.24 3.93
O -2.72 1.02 3.09
C 1.70 -3.45 -1.36
C 1.17 2.25 -0.50
C 1.65 -1.64 -2.95
C -1.24 2.57 2.16
C 1.00 -0.83 -2.03
C 0.70 -1.34 -0.76
H 0.81 -3.03 0.55
O -1.20 1.85 -0.32
C 1.49 1.55 -1.60
H -1.07 3.11 3.09
C -0.15 2.22 0.14
H 0.78 0.76 -3.43
H -2.36 -0.75 4.12
C 0.62 0.60 -2.37
H -2.09 3.00 1.64
O -0.05 2.69 1.41
C 2.00 -2.95 -2.62
H 2.50 -3.57 -3.35
H -0.42 0.78 -2.14
O -0.81 0.19 2.23
H 0.20 -0.72 -0.03
C 1.05 -2.64 -0.43
H -3.16 -0.93 2.55
H 1.88 -1.26 -3.93
C -1.54 1.12 2.48
H 1.97 -4.47 -1.10
C -3.09 -0.32 3.44

Harmonic vibrations (cm^-1): 23, 24, 30, 39, 52, 112, 119, 146, 157, 180, 222, 248, 267, 326, 346, 367, 400, 410, 436, 497, 543, 579, 593, 627, 694, 712, 724, 745, 764, 816, 854, 863, 896, 918, 930, 943, 991, 1008, 1010, 1018, 1022, 1047, 1049, 1061, 1106, 1109, 1171, 1187, 1187, 1201, 1215, 1223, 1226, 1267, 1277, 1302, 1320, 1336, 1366, 1415, 1446, 1472, 1482, 1487, 1495, 1498, 1509, 1532, 1632, 1650, 1695, 1781, 1819, 3060, 3069, 3092, 3139, 3152, 3153, 3156, 3168, 3175, 3184, 3185, 3194, 3205, 3206
Zero-point energy: 654.1 kJ/mol
Entropy at 298.15 K (vibrations below 60 cm^-1 counted as 60): 543.1 J/(mol K)
Rotational constants (GHz): 0.739, 0.270, 0.212